**Enthalpies of homolysis, calculated (gas phase, 298.15 K, ±0.5 kcal/mol)**

**C=COC(S)C=CCC(=O)O**

| bond | radicals formed | enthalpy of homolysis (kcal/mol) |
| --- | --- | --- |
| C-O | C=C[O] + O=C(O)CC=C[CH]S | 47.2 |
| C-S | C=CO[CH]C=CCC(=O)O + [SH] | 57.8 |
| C-C | [CH2]C=CC(S)OC=C + O=[C]O | 77.4 |
| C-H | C=COC(S)C=C[CH]C(=O)O + [H] | 81.7 |
| C-H | C=CO[C](S)C=CCC(=O)O + [H] | 83.1 |
| S-H | C=COC([S])C=CCC(=O)O + [H] | 86.6 |
| C-C | C=CO[CH]S + [CH]=CCC(=O)O | 95.9 |
| C-O | [CH]=C + [O]C(S)C=CCC(=O)O | 97.0 |
| C-C | [CH]=CC(S)OC=C + [CH2]C(=O)O | 97.7 |
| C-H | C=[C]OC(S)C=CCC(=O)O + [H] | 109.4 |
| C-O | C=COC(S)C=CC[C]=O + [OH] | 109.4 |
| O-H | C=COC(S)C=CCC([O])=O + [H] | 110.2 |
| C-H | C=COC(S)C=[C]CC(=O)O + [H] | 110.8 |
| C-H | C=COC(S)[C]=CCC(=O)O + [H] | 111.2 |
| C-H | [CH]=COC(S)C=CCC(=O)O + [H] | 112.2 |

**CC(=O)C1CC(C2CC2)C(=O)O1**

| bond | radicals formed | enthalpy of homolysis (kcal/mol) |
| --- | --- | --- |
| C-C | C[C]=O + O=C1O[CH]CC1C1CC1 | 80.7 |
| C-H | CC(=O)[C]1CC(C2CC2)C(=O)O1 + [H] | 85.3 |
| C-C | [CH3] + O=[C]C1CC(C2CC2)C(=O)O1 | 86.8 |
| C-H | CC(=O)C1C[C](C2CC2)C(=O)O1 + [H] | 87.5 |
| C-C | CC(=O)C1C[CH]C(=O)O1 + [CH]1CC1 | 93.4 |
| C-H | [CH2]C(=O)C1CC(C2CC2)C(=O)O1 + [H] | 95.7 |
| C-H | CC(=O)C1[CH]C(C2CC2)C(=O)O1 + [H] | 99.0 |
| C-H | CC(=O)C1CC([C]2CC2)C(=O)O1 + [H] | 105.8 |
| C-H | CC(=O)C1CC(C2[CH]C2)C(=O)O1 + [H] | 109.1 |